## Electron affinities of radicals, computed (gas phase, 298.15 K, ±2 kJ/mol)

| radical | anion | electron affinity (kJ/mol) |
| --- | --- | --- |
| C[C](CF)S(C)(=O)=O | C[C-](CF)S(C)(=O)=O | 233 |
| [CH2]S(=O)(=O)C(C)CF | [CH2-]S(=O)(=O)C(C)CF | 239 |
| C[C](CN(C)C)C(=O)O | C[C-](CN(C)C)C(=O)O | 160 |
| CC(CN(C)C)C([O])=O | CC(CN(C)C)C(=O)[O-] | 308 |